Enthalpies of isomers (calculated, isolated molecules, 298.15 K)

**C4H9NO (±0.7 kJ/mol)**

| isomer | relative enthalpy (kJ/mol) |
| --- | --- |
| C/C=C(\O)CN | 0.0 |
| C/C=C(/O)CN | 9.2 |

**C3H6ClN (±0.6 kJ/mol)**

| isomer | relative enthalpy (kJ/mol) |
| --- | --- |
| N[C@@H]1C[C@H]1Cl | 0.0 |
| N[C@@H]1C[C@@H]1Cl | 6.3 |

**C18H33NS (±1.3 kJ/mol)**

| isomer | relative enthalpy (kJ/mol) |
| --- | --- |
| CN(C)[C@@H]1CS[C@@H]2[C@H](CCC[C@H]2CC2CCCCC2)C1 | 0.0 |
| CN(C)[C@@H]1CS[C@@H]2[C@@H](CC3CCCCC3)CCC[C@H]2C1 | 7.1 |
| CN(C)[C@@H]1CS[C@@H]2[C@@H](CC3CCCCC3)CCC[C@@H]2C1 | 15.6 |
| CN(C)[C@@H]1CS[C@H]2[C@@H](CC3CCCCC3)CCC[C@@H]2C1 | 15.6 |

**C7H7BrN2 (±1.9 kJ/mol)**

| isomer | relative enthalpy (kJ/mol) |
| --- | --- |
| Br[C@@H]1CCc2nccnc21 | 0.0 |
| C=CCc1nccc(Br)n1 | 59.3 |
| Brc1nccc(C2CC2)n1 | 75.6 |

**C12H10N2O3 (±3 kJ/mol)**

| isomer | relative enthalpy (kJ/mol) |
| --- | --- |
| CC(=O)c1cc(O)c2ccncc2c1C(N)=O | 0.0 |
| O=C(O)c1nc(CO)cc(-c2ccccc2)n1 | 11.6 |
| CC(=O)c1cccc(C(=O)Oc2ncc[nH]2)c1 | 30.1 |
| COC(=O)c1ccccc1C(=O)n1ccnc1 | 47.8 |
| NC(=O)c1cnccc1CC(=O)c1ccco1 | 76.5 |
| O=C(Oc1cnc(CO)cn1)c1ccccc1 | 78.2 |
| O=C(O)c1cc2ccncc2cc1C/C=N\O | 143.7 |
| C=Cn1cc(C(=O)Oc2cccc(O)c2)cn1 | 152.6 |
| O=C(Oc1cnon1)[C@@H]1CCc2ccccc21 | 266.2 |
| N#CCOc1ccccc1COc1ccno1 | 326.7 |
| C=C(C)c1cc(-c2ccc([N+](=O)[O-])cc2)on1 | 466.5 |
| O=[N+]([O-])c1ccc(-c2cc(C3CC3)on2)cc1 | 507.8 |

**C18H24OS (±1.3 kJ/mol)**

| isomer | relative enthalpy (kJ/mol) |
| --- | --- |
| c1cc2c(c(OC[C@@H]3SC[C@H]4CCC[C@H]43)c1)CCCC2 | 0.0 |
| c1cc2c(c(OC[C@@H]3SC[C@@H]4CCC[C@@H]43)c1)CCCC2 | 2.6 |
| c1cc2c(c(OC[C@@H]3SC[C@@H]4CCC[C@H]43)c1)CCCC2 | 14.4 |
| c1cc2c(c(OC[C@@H]3SC[C@H]4CCC[C@@H]43)c1)CCCC2 | 16.6 |

**C9H10N2O2 (±1 kJ/mol)**

| isomer | relative enthalpy (kJ/mol) |
| --- | --- |
| COC(=O)/C=N/Cc1ccncc1 | 0.0 |
| COC(=O)/C=N\Cc1ccncc1 | 5.3 |

**C4H9BrO3 (±1.5 kJ/mol)**

| isomer | relative enthalpy (kJ/mol) |
| --- | --- |
| CO[C@@H](O)[C@@H](O)CBr | 0.0 |
| COC(Br)(CO)OC | 42.9 |